A relaxed molecule: computed positions (Å); atoms in no particular order

atom x y z
O1 1.798 2.622 0.576
H2 -0.550 -1.696 0.266
H3 2.659 -0.473 -0.954
S4 2.369 1.243 0.668
F5 -2.360 -2.681 -1.073
H6 3.102 1.147 -1.555
F7 -3.926 -1.237 -1.397
H8 0.032 2.258 0.458
C9 -0.889 -0.687 0.100
C10 2.367 0.576 -0.995
H11 1.347 -0.801 1.396
C12 -2.902 -1.540 -0.627
C13 -0.246 0.386 0.567
O14 -0.714 1.634 0.361
F15 -3.346 -1.784 0.605
H16 1.378 0.689 -1.434
H17 0.898 0.626 2.360
C18 1.015 0.234 1.348
O19 -2.031 -0.518 -0.667

Bonds of each atom but hydrogen, with their lengths:
O1: S4 1.495
S4: O1 1.495, C10 1.792, C18 1.820
F5: C12 1.340
F7: C12 1.317
C9: H2 1.077, C13 1.335, O19 1.386
C10: H3 1.090, S4 1.792, H6 1.086, H16 1.088
C12: F5 1.340, F7 1.317, F15 1.332, O19 1.343
C13: C9 1.335, O14 1.349, C18 1.491
O14: H8 0.977, C13 1.349
F15: C12 1.332
C18: S4 1.820, H11 1.088, C13 1.491, H17 1.092
O19: C9 1.386, C12 1.343

Double bonds: O1=S4, C9=C13

SMILES: C[S@@](=O)C/C(O)=C/OC(F)(F)F

Atoms in the order of the SMILES: C10, S4, O1, C18, C13, O14, C9, O19, C12, F15, F7, F5